# Geometry and vibrations (calculated, isolated molecules, Å, at the energy minimum)

## NC(=O)[C@H]1CCS[C@H](Br)[C@@H]1Br, C6H9Br2NOS

20
NC(=O)[C@H]1CCS[C@H](Br)[C@@H]1Br C6H9Br2NOS
N -2.561 -0.289 1.333
C -1.516 0.529 1.041
O -1.470 1.693 1.386
C -0.425 -0.081 0.172
C -0.365 0.727 -1.132
C 0.732 0.266 -2.075
S 2.375 0.429 -1.345
C 2.088 -0.550 0.124
Br 1.880 -2.461 -0.296
C 0.904 -0.014 0.912
Br 0.776 -0.940 2.631
H -3.230 0.056 2.000
H -2.448 -1.283 1.258
H -0.649 -1.127 -0.048
H -1.331 0.641 -1.635
H -0.221 1.777 -0.876
H 0.594 -0.773 -2.379
H 0.756 0.883 -2.971
H 2.994 -0.501 0.720
H 1.118 1.018 1.181

Frequencies (harmonic, cm-1): 49, 59, 92, 110, 137, 176, 215, 236, 281, 299, 326, 391, 453, 463, 481, 567, 621, 657, 693, 704, 751, 793, 845, 896, 972, 1006, 1027, 1072, 1107, 1130, 1160, 1175, 1212, 1241, 1254, 1280, 1301, 1331, 1371, 1377, 1432, 1471, 1490, 1633, 1773, 3040, 3055, 3062, 3102, 3108, 3119, 3134, 3590, 3724
Zero-point energy: 395.0 kJ/mol
Entropy at 298.15 K (vibrations below 60 cm^-1 counted as 60): 466.0 J/(mol K)
Rotational constants (GHz): 0.634, 0.453, 0.330

## NC(=O)[C@H]1CCS[C@@H](Br)[C@H]1Br, C6H9Br2NOS

20
NC(=O)[C@H]1CCS[C@@H](Br)[C@H]1Br C6H9Br2NOS
N 1.520 -1.337 1.698
C 0.913 -1.249 0.489
O 0.567 -2.236 -0.132
C 0.836 0.155 -0.139
C 0.359 0.039 -1.595
C -1.117 -0.308 -1.719
S -2.190 0.969 -1.023
C -1.494 1.037 0.624
Br -1.987 -0.500 1.735
C 0.010 1.244 0.555
Br 0.700 1.766 2.319
H 1.595 -0.526 2.286
H 1.478 -2.239 2.140
H 1.864 0.525 -0.149
H 0.552 0.986 -2.103
H 0.944 -0.738 -2.083
H -1.334 -1.259 -1.238
H -1.409 -0.374 -2.766
H -1.959 1.886 1.116
H 0.154 2.160 -0.016

Frequencies (harmonic, cm-1): 69, 77, 97, 113, 166, 189, 232, 249, 264, 337, 368, 414, 446, 490, 495, 552, 625, 660, 689, 701, 734, 782, 844, 902, 927, 959, 1017, 1084, 1120, 1137, 1171, 1184, 1216, 1218, 1269, 1300, 1316, 1336, 1346, 1384, 1426, 1472, 1477, 1634, 1757, 3044, 3054, 3076, 3094, 3109, 3128, 3138, 3574, 3707
Zero-point energy: 395.8 kJ/mol
Entropy at 298.15 K (vibrations below 60 cm^-1 counted as 60): 456.7 J/(mol K)
Rotational constants (GHz): 0.614, 0.454, 0.422

## NC(=O)[C@H]1CCS[C@@H](Br)[C@@H]1Br, C6H9Br2NOS

20
NC(=O)[C@H]1CCS[C@@H](Br)[C@@H]1Br C6H9Br2NOS
N 2.580 -0.818 1.072
C 1.902 -0.061 0.167
O 2.450 0.702 -0.602
C 0.382 -0.149 0.237
C -0.140 1.216 0.697
C -1.653 1.245 0.795
S -2.422 0.980 -0.818
C -1.666 -0.618 -1.182
Br -2.315 -1.091 -2.947
C -0.152 -0.552 -1.138
Br 0.579 -2.325 -1.552
H 2.131 -1.619 1.475
H 3.578 -0.858 0.958
H 0.079 -0.912 0.960
H 0.298 1.438 1.674
H 0.206 1.977 -0.002
H -2.007 2.222 1.122
H -2.022 0.501 1.503
H -2.042 -1.388 -0.511
H 0.234 0.112 -1.907

Frequencies (harmonic, cm-1): 45, 53, 90, 119, 125, 168, 226, 244, 289, 299, 314, 336, 407, 456, 490, 568, 636, 684, 699, 708, 760, 808, 846, 898, 963, 1028, 1043, 1094, 1112, 1116, 1150, 1164, 1186, 1211, 1251, 1288, 1314, 1336, 1359, 1375, 1428, 1472, 1488, 1634, 1776, 3035, 3038, 3042, 3090, 3102, 3112, 3128, 3587, 3719
Zero-point energy: 394.2 kJ/mol
Entropy at 298.15 K (vibrations below 60 cm^-1 counted as 60): 467.9 J/(mol K)
Rotational constants (GHz): 0.676, 0.423, 0.283

## C#C[C@]1(F)CC[C@@H](NC(=O)c2c(OC(F)(F)F)nsc2Cl)NC1, C12H10ClF4N3O2S

33
C#C[C@]1(F)CC[C@@H](NC(=O)c2c(OC(F)(F)F)nsc2Cl)NC1 C12H10ClF4N3O2S
C 2.863 3.430 -2.448
C 2.431 2.720 -1.577
C 1.914 1.838 -0.529
F 2.655 2.059 0.632
C 2.064 0.369 -0.903
C 1.089 -0.009 -2.016
C -0.338 0.380 -1.659
N -0.810 -0.501 -0.583
C -2.078 -0.399 -0.128
O -2.897 0.358 -0.626
C -2.444 -1.273 1.028
C -1.591 -1.994 1.919
O -0.232 -1.937 1.734
C 0.603 -2.554 2.629
F 1.829 -2.300 2.207
F 0.426 -3.861 2.657
F 0.462 -2.074 3.849
N -2.117 -2.683 2.886
S -3.752 -2.528 2.807
C -3.736 -1.505 1.443
Cl -5.194 -0.945 0.789
N -0.378 1.786 -1.328
C 0.457 2.142 -0.195
H 3.241 4.067 -3.209
H 3.091 0.172 -1.202
H 1.871 -0.205 0.007
H 1.355 0.522 -2.929
H 1.145 -1.078 -2.222
H -1.001 0.233 -2.509
H -0.159 -1.082 -0.086
H -1.336 2.066 -1.174
H 0.222 1.585 0.722
H 0.346 3.204 0.011

Frequencies (harmonic, cm-1): 10, 21, 27, 46, 59, 69, 81, 106, 110, 129, 154, 190, 211, 223, 250, 266, 289, 300, 318, 334, 356, 386, 404, 411, 423, 446, 473, 481, 522, 540, 544, 563, 584, 604, 624, 652, 681, 682, 683, 699, 709, 742, 778, 790, 800, 866, 889, 918, 929, 941, 972, 980, 1016, 1032, 1051, 1082, 1108, 1154, 1171, 1183, 1200, 1227, 1245, 1264, 1273, 1281, 1288, 1332, 1336, 1375, 1384, 1390, 1419, 1421, 1447, 1487, 1496, 1506, 1512, 1558, 1590, 1722, 2179, 2977, 3044, 3063, 3100, 3110, 3116, 3118, 3463, 3555, 3644
Zero-point energy: 587.2 kJ/mol
Entropy at 298.15 K (vibrations below 60 cm^-1 counted as 60): 636.3 J/(mol K)
Rotational constants (GHz): 0.309, 0.150, 0.110

## CC(C)(C)C[C@H](C(=O)O)C(F)F, C8H14F2O2

26
CC(C)(C)C[C@H](C(=O)O)C(F)F C8H14F2O2
C -0.155 -1.915 -1.718
C -0.118 -0.522 -1.092
C -1.306 0.285 -1.610
C 1.184 0.168 -1.497
C -0.211 -0.713 0.430
C -0.232 0.556 1.285
C 1.143 1.166 1.431
O 2.113 0.559 1.804
O 1.165 2.474 1.126
C -0.698 0.213 2.688
F -0.684 1.327 3.467
F -1.981 -0.226 2.653
H -1.079 -2.434 -1.458
H -0.099 -1.847 -2.805
H 0.684 -2.521 -1.373
H -1.290 1.313 -1.248
H -2.251 -0.170 -1.307
H -1.286 0.323 -2.700
H 2.051 -0.361 -1.099
H 1.268 0.190 -2.584
H 1.221 1.200 -1.150
H -1.128 -1.267 0.640
H 0.626 -1.331 0.765
H -0.925 1.301 0.897
H 2.069 2.777 1.286
H -0.083 -0.546 3.169

Frequencies (harmonic, cm-1): 21, 65, 78, 88, 137, 145, 210, 240, 258, 285, 292, 305, 347, 372, 383, 410, 457, 502, 517, 578, 633, 661, 760, 778, 836, 938, 952, 956, 963, 973, 1038, 1070, 1090, 1099, 1126, 1145, 1171, 1214, 1244, 1284, 1294, 1300, 1347, 1392, 1393, 1404, 1407, 1420, 1434, 1438, 1485, 1488, 1495, 1497, 1516, 1519, 1529, 1814, 3024, 3027, 3031, 3037, 3086, 3100, 3102, 3103, 3104, 3106, 3109, 3114, 3118, 3760
Zero-point energy: 571.9 kJ/mol
Entropy at 298.15 K (vibrations below 60 cm^-1 counted as 60): 476.6 J/(mol K)
Rotational constants (GHz): 1.199, 0.663, 0.519